One bond to hydrogen stretched or pressed, calculated positions (Å) and forces (eV/Å, ±0.009). Atoms in the order of the SMILES, hydrogens last

| molecule | bond | relaxed length (Å) | length (Å) | force on H, away from its neighbour (eV/Å) | energy above the relaxed shape (eV) |
| --- | --- | --- | --- | --- | --- |
| CC(=O)C[C@H]1NC(=O)[C@H]1[SiH3] | C4–H14 | 1.094 | 0.963 | 6.243 | 0.360 |

## CC(=O)C[C@H]1NC(=O)[C@H]1[SiH3]

Positions:
C1 -1.074 -2.887 -1.121
C2 -1.323 -1.445 -0.774
O3 -2.440 -0.995 -0.640
C4 -0.098 -0.573 -0.578
C5 -0.465 0.855 -0.249
N6 -1.140 1.021 1.038
C7 -0.272 1.964 1.518
O8 -0.256 2.634 2.516
C9 0.643 1.813 0.288
Si10 2.362 1.164 0.658
H11 -2.017 -3.399 -1.281
H12 -0.453 -2.958 -2.014
H13 -0.526 -3.367 -0.310
H14 0.428 -0.962 0.129
H15 0.513 -0.619 -1.483
H16 -1.029 1.295 -1.072
H17 -2.086 0.796 1.298
H18 0.710 2.747 -0.271
H19 2.989 0.671 -0.587
H20 3.180 2.250 1.220
H21 2.285 0.048 1.621

Forces:
C1 -0.006 -0.003 -0.004
C2 -0.023 0.060 -0.099
O3 -0.064 0.002 0.011
C4 -3.208 2.328 -4.357
C5 -0.075 0.064 -0.122
N6 0.028 -0.012 0.006
C7 -0.005 0.031 0.030
O8 -0.003 -0.024 -0.027
C9 0.005 -0.012 -0.002
Si10 0.000 0.010 -0.001
H11 0.005 0.003 0.009
H12 -0.002 0.003 0.002
H13 0.009 -0.010 0.008
H14 3.418 -2.494 4.590
H15 -0.065 0.046 -0.072
H16 0.004 0.020 0.020
H17 -0.017 -0.005 0.006
H18 0.002 -0.004 0.003
H19 -0.003 0.004 0.005
H20 0.007 0.004 0.004
H21 -0.010 -0.008 -0.010